# Enthalpies of homolysis of OCCNc1cccc(Cc2ccccc2)c1 (calculated, gas phase, 298.15 K, from a machine-learned potential, ±0.6 kcal/mol)

| bond | radicals formed | enthalpy of homolysis (kcal/mol) |
| --- | --- | --- |
| C-N | [CH2]CO + [NH]c1cccc(Cc2ccccc2)c1 | 74.7 |
| C-C | [CH2]O + [CH2]Nc1cccc(Cc2ccccc2)c1 | 79.3 |
| C-H | OCCNc1cccc([CH]c2ccccc2)c1 + [H] | 83.8 |
| N-H | OCC[N]c1cccc(Cc2ccccc2)c1 + [H] | 87.0 |
| C-H | OC[CH]Nc1cccc(Cc2ccccc2)c1 + [H] | 90.3 |
| C-C | OCCNc1c[c]ccc1 + [CH2]c1ccccc1 | 91.0 |
| C-C | [CH2]c1cccc(NCCO)c1 + [c]1ccccc1 | 91.1 |
| C-H | O[CH]CNc1cccc(Cc2ccccc2)c1 + [H] | 95.0 |
| C-O | [OH] + [CH2]CNc1cccc(Cc2ccccc2)c1 | 95.8 |
| C-N | [NH]CCO + [c]1cccc(Cc2ccccc2)c1 | 100.3 |
| O-H | [O]CCNc1cccc(Cc2ccccc2)c1 + [H] | 104.9 |
| C-H | OCCNc1[c]c(Cc2ccccc2)ccc1 + [H] | 111.7 |
| C-H | OCCNc1c[c]cc(Cc2ccccc2)c1 + [H] | 112.4 |
| C-H | OCCNc1cccc(Cc2c[c]ccc2)c1 + [H] | 112.5 |
| C-H | OCCNc1cccc(Cc2[c]cccc2)c1 + [H] | 112.5 |
| C-H | OCCNc1cccc(Cc2cc[c]cc2)c1 + [H] | 112.9 |
| C-H | OCCNc1[c]ccc(Cc2ccccc2)c1 + [H] | 113.3 |
| C-H | OCCNc1cc[c]c(Cc2ccccc2)c1 + [H] | 113.7 |